Weakest bonds of unstable molecules, computed (isolated molecules, 298.15 K, ±0.5 kcal/mol):

| molecule | weakest bond | bond dissociation enthalpy (kcal/mol) |
| --- | --- | --- |
| COCCN(C)[N+](=O)[O-] | N-N | 49.1 |
| NCCC(O)COO | O-O | 43.4 |
| CCCC(C)OO | O-O | 45.1 |
| CC(=O)OOC(=O)CS | O-O | 34.9 |
| OOc1ccccn1 (2-hydroperoxypyridine) | O-O | 31.8 |
| NCOC(=O)COO | O-O | 47.7 |
| Cc1cccc(O[N+](=O)[O-])c1 | N-O | 17.4 |